# Computed vibrations of C[Si](C)(C)c1ccnc(/N=C/[C@@H]2CC[C@@H]2OC(F)(F)F)c1C=O, C15H19F3N2O2Si (isolated molecules, harmonic)

Frequencies (harmonic, cm-1): 12, 21, 34, 37, 52, 64, 82, 96, 103, 113, 117, 151, 159, 165, 172, 182, 207, 218, 227, 230, 240, 247, 268, 309, 326, 344, 349, 400, 407, 442, 480, 498, 532, 555, 602, 622, 631, 663, 682, 684, 690, 691, 691, 712, 730, 765, 781, 787, 806, 860, 862, 867, 868, 872, 874, 906, 917, 935, 953, 982, 1000, 1005, 1030, 1083, 1096, 1112, 1132, 1140, 1181, 1186, 1202, 1230, 1246, 1260, 1265, 1270, 1276, 1285, 1286, 1294, 1297, 1305, 1318, 1367, 1376, 1410, 1418, 1431, 1456, 1464, 1467, 1468, 1478, 1479, 1484, 1487, 1501, 1568, 1614, 1693, 1737, 3023, 3029, 3030, 3030, 3080, 3086, 3090, 3094, 3100, 3101, 3102, 3103, 3110, 3150, 3152, 3153, 3163, 3169, 3211
Zero-point energy: 8.781 eV
Entropy at 298.15 K (vibrations below 60 cm^-1 counted as 60): 693.7 J/(mol K)
Rotational constants (GHz): 0.443, 0.108, 0.104